## Electron affinities of radicals, computed (isolated molecules, 298.15 K, machine-learned potential, ±1.8 kJ/mol)

radical: anion, electron affinity (kJ/mol)
- CC([O])(C#N)CF: CC([O-])(C#N)CF, 312.1